Computed geometry (gas phase, Å, at the energy minimum)

23
C7H13NO2
O -2.105 -2.436 0.000
C 1.426 1.222 -0.969
H 2.244 1.282 -2.976
H -0.645 0.764 -0.640
H 1.295 2.306 -0.929
H 1.497 -1.204 0.251
N -2.809 -0.711 1.298
C 0.462 -0.955 0.005
H -3.775 -0.919 1.129
H 0.151 -1.540 -0.855
H 1.652 -0.303 -2.493
H 0.512 0.969 -2.915
C 1.462 0.767 -2.421
C 0.320 0.556 -0.168
H 1.278 1.147 1.679
C -0.437 -1.217 1.205
O -0.377 -0.043 2.017
H 2.385 1.007 -0.489
H -0.105 -2.068 1.800
H -2.533 -0.036 1.987
C 0.267 1.007 1.284
C -1.868 -1.522 0.768
H -0.297 1.927 1.432
SMILES: CC[C@@H]1CO[C@@H](C(N)=O)C1